Calculated reaction thermochemistry (isolated molecules, 298.15 K, ±0.6 kcal/mol)

| reaction | reaction enthalpy (kcal/mol) | ΔG (kcal/mol) |
| --- | --- | --- |
| CC(=O)OCOCCl + ClCl -> CC(=O)OC(Cl)OCCl + Cl | -28.4 | -27.9 |
| CC(=O)OCOCCl + ClCl -> CC(=O)OCOC(Cl)Cl + Cl | -26.3 | -25.6 |
| CC(=O)OCOCCl + C -> CC + O=COCOCCl | 10.9 | 10.4 |
| CC(=O)OCOCCl + O -> CC(=O)OCOCO + Cl | -1.8 | -0.3 |
| CC(=O)OCOCCl + O -> CC(=O)O + OCOCCl | 0.3 | -1.2 |
| CC(CN)CCS + C -> CC(C)CN + CCS | 2.4 | 0.7 |
| CC(CN)CCS + ClCl -> CC(CN)C(Cl)CS + Cl | -31.1 | -29.8 |
| CC(CN)CCS + ClCl -> CC(Cl)(CN)CCS + Cl | -34.1 | -32.8 |
| CC(CN)CCS + C -> CCC(C)CN + CS | 3.9 | 2.1 |